**Computed enthalpies of isomers (gas phase, 298.15 K, machine-learned potential, ±1 kJ/mol)**

C15H18OS

isomer: ΔH relative to the lowest isomer listed (kJ/mol)
C=C[C@H](S/C=C/C1CC1)c1ccc(OC)cc1: 1
C=C[C@H](S/C=C\C1CC1)c1ccc(OC)cc1: 0

C5H8N2O

N#CC[N@]1C[C@@H]1CO: 17
N#CC[N@]1C[C@H]1CO: 0

C8H13BrO2

CC(=O)O[C@H]1CCC[C@@H](Br)C1: 1
CC(=O)O[C@H]1CCC[C@H](Br)C1: 0

C9H17N7O4

CO[C@H](CN)[C@H](OC(=O)c1nnnn1C(N)=O)[C@@H](C)N: 8
CO[C@H](CN)[C@@H](OC(=O)c1nnnn1C(N)=O)[C@H](C)N: 3
CO[C@H](CN)[C@@H](OC(=O)c1nnnn1C(N)=O)[C@@H](C)N: 0
CO[C@H](CN)[C@H](OC(=O)c1nnnn1C(N)=O)[C@H](C)N: 0